## Computed tautomers (isolated molecules, 298.15 K, ±0.5 kcal/mol)

{"tautomer_a": "C=C(O)OOCCCO", "tautomer_b": "CC(=O)OOCCCO", "delta_h_a_to_b_kcal_per_mol": -24.7, "delta_g_a_to_b_kcal_per_mol": -25.1}
{"tautomer_a": "OC(O)=CN=CCCc1ccccc1", "tautomer_b": "O=C(O)CN=CCCc1ccccc1", "delta_h_a_to_b_kcal_per_mol": -16.6, "delta_g_a_to_b_kcal_per_mol": -16.6}
{"tautomer_a": "C=C(O)NC1CC(CN)OC1=O", "tautomer_b": "CC(=O)NC1CC(CN)OC1=O", "delta_h_a_to_b_kcal_per_mol": -24.9, "delta_g_a_to_b_kcal_per_mol": -25.8}
{"tautomer_a": "CC(=O)NC1=C(O)OC(CN)C1", "tautomer_b": "CC(=O)NC1CC(CN)OC1=O", "delta_h_a_to_b_kcal_per_mol": -20.6, "delta_g_a_to_b_kcal_per_mol": -21.4}
{"tautomer_a": "CC(O)=NC1CC(CN)OC1=O", "tautomer_b": "CC(=O)NC1CC(CN)OC1=O", "delta_h_a_to_b_kcal_per_mol": -10.7, "delta_g_a_to_b_kcal_per_mol": -12.1}
{"tautomer_a": "CC(O)=NC1=C(O)OC(CN)C1", "tautomer_b": "CC(=O)NC1CC(CN)OC1=O", "delta_h_a_to_b_kcal_per_mol": -32.7, "delta_g_a_to_b_kcal_per_mol": -34.4}